Computed conformers (gas phase, atoms numbered as in the SMILES, hydrogens last, ±0.1 kcal/mol):

O=C(Nc1cnccn1)c1ccccc1

conformer,shape,energy above the lowest (kcal/mol)
1,O1-C2-N3-C4 0°; C2-N3-C4-C5 -10°; O1-C2-C10-C11 -24°,0.00
2,O1-C2-N3-C4 157°; C2-N3-C4-C5 -20°; O1-C2-C10-C11 -39°,5.07
3,O1-C2-N3-C4 -149°; C2-N3-C4-C5 -165°; O1-C2-C10-C11 -143°,6.50
4,O1-C2-N3-C4 -3°; C2-N3-C4-C5 136°; O1-C2-C10-C11 -22°,6.88

CC[C@](N)(C#N)CC(C)C

conformer,shape,energy above the lowest (kcal/mol)
1,C1-C2-C3-N4 -179°; C2-C3-N4-H16 -174°; C2-C3-C7-C8 -165°; C3-C7-C8-C9 176°,0.00
2,C1-C2-C3-N4 57°; C2-C3-N4-H16 176°; C2-C3-C7-C8 156°; C3-C7-C8-C9 57°,0.21
3,C1-C2-C3-N4 -62°; C2-C3-N4-H16 -65°; C2-C3-C7-C8 48°; C3-C7-C8-C9 63°,0.60
4,C1-C2-C3-N4 179°; C2-C3-N4-H16 -57°; C2-C3-C7-C8 -175°; C3-C7-C8-C9 95°,0.75
5,C1-C2-C3-N4 179°; C2-C3-N4-H16 63°; C2-C3-C7-C8 -166°; C3-C7-C8-C9 177°,2.01

CC(=O)Oc1ccc(Cc2ccccc2)cn1

conformer,shape,energy above the lowest (kcal/mol)
1,C1-C2-O4-C5 174°; C2-O4-C5-C6 94°; C7-C8-C9-C10 -52°; C8-C9-C10-C11 -59°,0.00
2,C1-C2-O4-C5 -178°; C2-O4-C5-C6 -74°; C7-C8-C9-C10 -61°; C8-C9-C10-C11 -67°,0.11
3,C1-C2-O4-C5 176°; C2-O4-C5-C6 65°; C7-C8-C9-C10 -151°; C8-C9-C10-C11 -110°,0.69
4,C1-C2-O4-C5 179°; C2-O4-C5-C6 68°; C7-C8-C9-C10 112°; C8-C9-C10-C11 127°,0.74
5,C1-C2-O4-C5 178°; C2-O4-C5-C6 71°; C7-C8-C9-C10 99°; C8-C9-C10-C11 -78°,0.80

C#CN(c1cn(C(=O)O)c(O)c1C)N(C)C=O

conformer,shape,energy above the lowest (kcal/mol)
1,C2-N3-C4-C5 151°; C5-N6-C7-O8 180°; N6-C7-O9-H20 180°; N6-C10-O11-H21 1°; C2-N3-N14-C15 -62°; hydrogen bond O11-H···O8 1.82 Å,0.00
2,C2-N3-C4-C5 -2°; C5-N6-C7-O8 0°; N6-C7-O9-H20 180°; N6-C10-O11-H21 0°; C2-N3-N14-C15 73°,2.64
3,C2-N3-C4-C5 -4°; C5-N6-C7-O8 -179°; N6-C7-O9-H20 -180°; N6-C10-O11-H21 -2°; C2-N3-N14-C15 -85°; hydrogen bond O11-H···O8 1.82 Å,2.67
4,C2-N3-C4-C5 -147°; C5-N6-C7-O8 179°; N6-C7-O9-H20 179°; N6-C10-O11-H21 2°; C2-N3-N14-C15 -98°; hydrogen bond O11-H···O8 1.82 Å,3.19
5,C2-N3-C4-C5 -160°; C5-N6-C7-O8 -178°; N6-C7-O9-H20 -179°; N6-C10-O11-H21 -2°; C2-N3-N14-C15 67°; hydrogen bond O11-H···O8 1.82 Å,3.45

COCSCc1ccncc1

conformer,shape,energy above the lowest (kcal/mol)
1,C1-O2-C3-S4 -72°; O2-C3-S4-C5 -60°; C3-S4-C5-C6 -61°; S4-C5-C6-C7 -76°,0.00
2,C1-O2-C3-S4 65°; O2-C3-S4-C5 59°; C3-S4-C5-C6 -83°; S4-C5-C6-C7 112°,1.22
3,C1-O2-C3-S4 70°; O2-C3-S4-C5 65°; C3-S4-C5-C6 -177°; S4-C5-C6-C7 -91°,1.72
4,C1-O2-C3-S4 -177°; O2-C3-S4-C5 61°; C3-S4-C5-C6 56°; S4-C5-C6-C7 -105°,1.77
5,C1-O2-C3-S4 -70°; O2-C3-S4-C5 124°; C3-S4-C5-C6 -65°; S4-C5-C6-C7 112°,2.86

N=C(COc1ccccc1)Oc1ccccc1

conformer,shape,energy above the lowest (kcal/mol)
1,N1-C2-C3-O4 0°; C2-C3-O4-C5 179°; C3-O4-C5-C6 179°; N1-C2-O11-C12 0°; C2-O11-C12-C13 -93°,0.00
2,N1-C2-C3-O4 -2°; C2-C3-O4-C5 -180°; C3-O4-C5-C6 180°; N1-C2-O11-C12 2°; C2-O11-C12-C13 -120°,0.00
3,N1-C2-C3-O4 -11°; C2-C3-O4-C5 -81°; C3-O4-C5-C6 9°; N1-C2-O11-C12 -1°; C2-O11-C12-C13 -124°,0.03
4,N1-C2-C3-O4 -5°; C2-C3-O4-C5 -83°; C3-O4-C5-C6 12°; N1-C2-O11-C12 -1°; C2-O11-C12-C13 -60°,0.10
5,N1-C2-C3-O4 -143°; C2-C3-O4-C5 64°; C3-O4-C5-C6 -173°; N1-C2-O11-C12 9°; C2-O11-C12-C13 -96°,0.28